Bond dissociation enthalpies, calculated (isolated molecules, 298.15 K, ±0.02 eV):

CC(C)(C)CNS(=O)(=O)CCO:

bond  radicals formed                    bond dissociation enthalpy (eV)
C-C   [CH3] + C[C](C)CNS(=O)(=O)CCO      3.821
C-C   C[C](C)C + [CH2]NS(=O)(=O)CCO      3.620
C-N   [CH2]C(C)(C)C + [NH]S(=O)(=O)CCO   3.903
N-S   CC(C)(C)C[NH] + O=[S](=O)CCO       3.243
C-S   CC(C)(C)CN[S](=O)=O + [CH2]CO      3.294
C-C   [CH2]S(=O)(=O)NCC(C)(C)C + [CH2]O  3.912
C-O   [CH2]CS(=O)(=O)NCC(C)(C)C + [OH]   4.121
C-H   [CH2]C(C)(C)CNS(=O)(=O)CCO + [H]   4.441
C-H   CC(C)(C)[CH]NS(=O)(=O)CCO + [H]    4.160
N-H   CC(C)(C)C[N]S(=O)(=O)CCO + [H]     4.323
C-H   CC(C)(C)CNS(=O)(=O)[CH]CO + [H]    4.367
C-H   CC(C)(C)CNS(=O)(=O)C[CH]O + [H]    4.032
O-H   CC(C)(C)CNS(=O)(=O)CC[O] + [H]     4.601

CC(C)(C)CNS(=O)(=O)CF:

bond  radicals formed                  bond dissociation enthalpy (eV)
C-C   [CH3] + C[C](C)CNS(=O)(=O)CF     3.828
C-C   C[C](C)C + [CH2]NS(=O)(=O)CF     3.624
C-N   [CH2]C(C)(C)C + [NH]S(=O)(=O)CF  4.058
N-S   CC(C)(C)C[NH] + O=[S](=O)CF      3.316
C-S   CC(C)(C)CN[S](=O)=O + [CH2]F     3.054
C-F   [CH2]S(=O)(=O)NCC(C)(C)C + [F]   4.720
C-H   [CH2]C(C)(C)CNS(=O)(=O)CF + [H]  4.426
C-H   CC(C)(C)[CH]NS(=O)(=O)CF + [H]   4.149
N-H   CC(C)(C)C[N]S(=O)(=O)CF + [H]    4.392
C-H   CC(C)(C)CNS(=O)(=O)[CH]F + [H]   4.351